# Heats of reaction, computed (gas phase, 298.15 K, ±3 kJ/mol)

reaction	type	reaction enthalpy (kJ/mol)
NCCC(=O)C=CC(O)Cl + Cl -> NCCC(=O)C=CCO + ClCl	reverse of the chlorination of a saturated carbon	135
NCCC(=O)CCCO -> NCCC(=O)C=CCO + [H][H]	reverse of the hydrogenation of the C=C bond	128
NCCC(=O)C(Br)C(Br)CO -> NCCC(=O)C=CCO + BrBr	reverse of the addition of bromine to the C=C bond	112
CN=C(C=CCO)CCN + O -> NCCC(=O)C=CCO + CN	reverse of the imine formation with methylamine	-6
COC(O)(C=CCO)CCN -> NCCC(=O)C=CCO + CO	reverse of the addition of methanol to the carbonyl group	34
NCCC(=O)C=CC=O + [H][H] -> NCCC(=O)C=CCO	reverse of the loss of hydrogen from the alcohol	-68
NC(Cl)CC(=O)C=CCO + Cl -> NCCC(=O)C=CCO + ClCl	reverse of the chlorination of a saturated carbon	141
NCCC(O)(O)C=CCO -> NCCC(=O)C=CCO + O	reverse of the hydration of the carbonyl group	16
CC(O)CC(=NO)P(C)C -> C=CCC(=NO)P(C)C + O	reverse of the addition of water to the C=C bond	56
CC(Br)CC(=NO)P(C)C -> C=CCC(=NO)P(C)C + Br	reverse of the addition of hydrogen bromide to the C=C bond	81
CP(C)C(CC(Br)CBr)=NO -> C=CCC(=NO)P(C)C + BrBr	reverse of the addition of bromine to the C=C bond	121
CP(C)C(CCCBr)=NO -> C=CCC(=NO)P(C)C + Br	reverse of the addition of hydrogen bromide to the C=C bond	74
CP(C)C(CC1CC=CCC1)=NO -> C=CCC(=NO)P(C)C + C=CC=C	reverse of the Diels-Alder reaction with 1,3-butadiene	166
C=CC + CC(=NO)P(C)C -> C=CCC(=NO)P(C)C + C	reverse of the exchange of groups with methane	-8
CP(C)C(CCCCl)=NO -> C=CCC(=NO)P(C)C + Cl	reverse of the addition of hydrogen chloride to the C=C bond	64
C=CCC + CP(C)C=NO -> C=CCC(=NO)P(C)C + C	reverse of the exchange of groups with methane	-31
C=CC1CCC(Br)C1 -> C=CC1C=CCC1 + Br	reverse of the addition of hydrogen bromide to the C=C bond	69
BrCC(Br)C1C=CCC1 -> C=CC1C=CCC1 + BrBr	reverse of the addition of bromine to the C=C bond	126
C=C + CC1C=CCC1 -> C=CC1C=CCC1 + C	reverse of the exchange of groups with methane	-22
CCC1C=CCC1 -> C=CC1C=CCC1 + [H][H]	reverse of the hydrogenation of the C=C bond	126
C=CC1CCCC1Cl -> C=CC1C=CCC1 + Cl	reverse of the addition of hydrogen chloride to the C=C bond	60
C1=CC(C2CC=CCC2)CC1 -> C=CC1C=CCC1 + C=CC=C	reverse of the Diels-Alder reaction with 1,3-butadiene	165
CC(Cl)C1C=CCC1 -> C=CC1C=CCC1 + Cl	reverse of the addition of hydrogen chloride to the C=C bond	76
C=CC1CCCC1O -> C=CC1C=CCC1 + O	reverse of the addition of water to the C=C bond	40
N + O=C=C(CF)C(=O)O -> NC(=O)C(=C=O)CF + O	reverse of the hydrolysis of the C(=O)-N bond	-8
CC(=C=O)CF + NC=O -> NC(=O)C(=C=O)CF + C	reverse of the exchange of groups with methane	-49
NC(=O)C(=C=O)C(F)Cl + Cl -> NC(=O)C(=C=O)CF + ClCl	reverse of the chlorination of a saturated carbon	116
CC(N)=O + O=C=CCF -> NC(=O)C(=C=O)CF + C	reverse of the exchange of groups with methane	-27
NCc1c(S)coc1[N+](=O)[O-] + O -> NCc1cocc1S + O[N+](=O)[O-]	reverse of the nitration of the aromatic ring with nitric acid	107
NC(Cl)c1cocc1S + Cl -> NCc1cocc1S + ClCl	reverse of the chlorination of a saturated carbon	141
CN + Cc1cocc1S -> NCc1cocc1S + C	reverse of the exchange of groups with methane	-27
NCc1c(S)coc1Cl + Cl -> NCc1cocc1S + ClCl	reverse of the chlorination of the aromatic ring	114
NCc1coc(Cl)c1S + Cl -> NCc1cocc1S + ClCl	reverse of the chlorination of the aromatic ring	112
NCc1coc([N+](=O)[O-])c1S + O -> NCc1cocc1S + O[N+](=O)[O-]	reverse of the nitration of the aromatic ring with nitric acid	110
NC(CCF)C(F)Cl + Cl -> NC(CF)CCF + ClCl	reverse of the chlorination of a saturated carbon	131
CC(N)CCF + CF -> NC(CF)CCF + C	reverse of the exchange of groups with methane	-25
NC(CF)C(Cl)CF + Cl -> NC(CF)CCF + ClCl	reverse of the chlorination of a saturated carbon	120
CCC(N)CF + CF -> NC(CF)CCF + C	reverse of the exchange of groups with methane	-25
COC(=O)C(Cl)CBr + Cl -> COC(=O)CCBr + ClCl	reverse of the chlorination of a saturated carbon	108
CO + O=C(O)CCBr -> COC(=O)CCBr + O	reverse of the hydrolysis of the C(=O)-O bond	-21
COC(=O)CCN + Br -> COC(=O)CCBr + N	reverse of the exchange of bromine for amino	-15
COC(=O)CC(Cl)Br + Cl -> COC(=O)CCBr + ClCl	reverse of the chlorination of a saturated carbon	108
CCCBr + COC=O -> COC(=O)CCBr + C	reverse of the exchange of groups with methane	-36
CCBr + COC(C)=O -> COC(=O)CCBr + C	reverse of the exchange of groups with methane	-7
COC(=O)CCCl + Br -> COC(=O)CCBr + Cl	reverse of the exchange of bromine for chlorine	-9
C=CC(=O)OC + Br -> COC(=O)CCBr	reverse of the loss of hydrogen bromide	-67
N#CCNC(F)Cl + Cl -> N#CCNCF + ClCl	reverse of the chlorination of a saturated carbon	120
C#N + CCNCF -> N#CCNCF + C	reverse of the exchange of groups with methane	-23
N#CC(Cl)NCF + Cl -> N#CCNCF + ClCl	reverse of the chlorination of a saturated carbon	100
NC(=O)CNCF -> N#CCNCF + O	reverse of the addition of water to the C≡N bond	88
CC#N + CNCF -> N#CCNCF + C	reverse of the exchange of groups with methane	3
C=CCC1CC=CCC1C1CC1N -> C=CCC=CC1CC1N + C=CC=C	reverse of the Diels-Alder reaction with 1,3-butadiene	165
C=CCC=CC1CC1(N)Cl + Cl -> C=CCC=CC1CC1N + ClCl	reverse of the chlorination of a saturated carbon	140
C=CCC=CCC(C)N -> C=CCC=CC1CC1N + [H][H]	reverse of the opening of the three-membered ring with hydrogen	156
C=CCC=CCCCN -> C=CCC=CC1CC1N + [H][H]	reverse of the opening of the three-membered ring with hydrogen	138
C=CC(Cl)C=CC1CC1N + Cl -> C=CCC=CC1CC1N + ClCl	reverse of the chlorination of a saturated carbon	127
C=CCC(Br)C(Br)C1CC1N -> C=CCC=CC1CC1N + BrBr	reverse of the addition of bromine to the C=C bond	129
C=CCC(O)CC1CC1N -> C=CCC=CC1CC1N + O	reverse of the addition of water to the C=C bond	46
CC(Cl)CC=CC1CC1N -> C=CCC=CC1CC1N + Cl	reverse of the addition of hydrogen chloride to the C=C bond	74
NCC(N)C(=O)O + NCS -> NCC(N)C(=O)NCS + O	reverse of the hydrolysis of the C(=O)-N bond	-31
NCC(N)C(=O)NC(S)Cl + Cl -> NCC(N)C(=O)NCS + ClCl	reverse of the chlorination of a saturated carbon	111
CC(N)CN + O=CNCS -> NCC(N)C(=O)NCS + C	reverse of the exchange of groups with methane	-51
CC(=O)NCS + NCCN -> NCC(N)C(=O)NCS + C	reverse of the exchange of groups with methane	-39
NC(Cl)C(N)C(=O)NCS + Cl -> NCC(N)C(=O)NCS + ClCl	reverse of the chlorination of a saturated carbon	148
CCCCCP(C)C -> CC1CCC1P(C)C + [H][H]	reverse of the opening of the four-membered ring with hydrogen	132
CC1CC(Cl)C1P(C)C + Cl -> CC1CCC1P(C)C + ClCl	reverse of the chlorination of a saturated carbon	137
CCC(CC)P(C)C -> CC1CCC1P(C)C + [H][H]	reverse of the opening of the four-membered ring with hydrogen	127
CP(C)C1CCC1CCl + Cl -> CC1CCC1P(C)C + ClCl	reverse of the chlorination of a saturated carbon	121
NC(=O)C1(CCl)OCCO1 + Cl -> CC1(C(N)=O)OCCO1 + ClCl	reverse of the chlorination of a saturated carbon	111
CC1(C(N)=O)OCC(Cl)O1 + Cl -> CC1(C(N)=O)OCCO1 + ClCl	reverse of the chlorination of a saturated carbon	134
CC1(C(=O)O)OCCO1 + N -> CC1(C(N)=O)OCCO1 + O	reverse of the hydrolysis of the C(=O)-N bond	-14
CC1(C)OCCO1 + NC=O -> CC1(C(N)=O)OCCO1 + C	reverse of the exchange of groups with methane	-22